Bonds broken and formed (calculated, isolated molecules, 298.15 K, bond dissociation enthalpies in kJ/mol, ±2 kJ/mol)

CCC1CCC(N(C)C)C1 + Br (hydrogen bromide) → CC(Br)C1CCC(N(C)C)C1 + [H][H] (hydrogen); broken C-H in CCC1CCC(N(C)C)C1 413.5, Br-H in Br (hydrogen bromide) 364.7; formed C-Br in CC(Br)C1CCC(N(C)C)C1 302.1, H-H in [H][H] (hydrogen) 435.4; ΔH 778.2 - 737.5 = 40.7 kJ/mol

C#CCC(=O)CCC(=O)CCO + Br (hydrogen bromide) → C#CCC(=O)Br + CCC(=O)CCO; broken C-C in C#CCC(=O)CCC(=O)CCO 366.4, Br-H in Br (hydrogen bromide) 364.7; formed C-Br in C#CCC(=O)Br 288.0, C-H in CCC(=O)CCO 426.1; ΔH 731.1 - 714.1 = 17.0 kJ/mol